# Calculated electron affinities of radicals (gas phase, 298.15 K, from a machine-learned potential, ±0.4 kcal/mol)

radical,anion,electron affinity (kcal/mol)
N#C[CH]C(F)=C=O,N#C[CH-]C(F)=C=O,53.8